Reaction enthalpies from bond strengths (calculated, isolated molecules, 298.15 K, bond dissociation enthalpies in kJ/mol, ±2 kJ/mol)

COCCSCC1CO1 + [H][H] -> CSCC1CO1 + COC
Broken: C-C in COCCSCC1CO1 331, H-H in [H][H] 435
Formed: C-H in CSCC1CO1 394, C-H in COC 402
ΔH = 766 - 796 = -30 kJ/mol

ON=CC1NCCN1 + ClCl -> ON=CC1NCC(Cl)N1 + Cl
Broken: C-H in ON=CC1NCCN1 387, Cl-Cl in ClCl 242
Formed: C-Cl in ON=CC1NCC(Cl)N1 347, H-Cl in Cl 431
ΔH = 629 - 778 = -149 kJ/mol

CP(C)C=C[N+](=O)[O-] + [H][H] -> CPC + C=C[N+](=O)[O-]
Broken: P-C in CP(C)C=C[N+](=O)[O-] 365, H-H in [H][H] 435
Formed: P-H in CPC 335, C-H in C=C[N+](=O)[O-] 477
ΔH = 800 - 812 = -12 kJ/mol

C=CCNC=CCF + F -> C=CCF + NC=CCF
Broken: C-N in C=CCNC=CCF 240, F-H in F 570
Formed: C-F in C=CCF 407, N-H in NC=CCF 370
ΔH = 810 - 777 = 33 kJ/mol